Bond strengths, calculated (isolated molecules, 298.15 K, some bonds left out, machine-learned potential, ±0.6 kcal/mol):

NC(=O)c1csc(N)n1:

| bond | radicals formed | bond dissociation enthalpy (kcal/mol) |
| --- | --- | --- |
| N-H | [NH]c1nc(C(N)=O)cs1 + [H] | 88.5 |
| C-N | [NH2] + Nc1nc([C]=O)cs1 | 103.2 |
| C-C | N[C]=O + Nc1n[c]cs1 | 106.2 |
| C-N | NC(=O)c1cs[c]n1 + [NH2] | 106.5 |
| N-H | [NH]C(=O)c1csc(N)n1 + [H] | 115.6 |
| C-H | NC(=O)c1[c]sc(N)n1 + [H] | 120.7 |

CC(C)c1cccc(S(=O)(=O)NCC=O)c1:

| bond | radicals formed | bond dissociation enthalpy (kcal/mol) |
| --- | --- | --- |
| N-S | CC(C)c1cccc([S](=O)=O)c1 + [NH]CC=O | 74.3 |
| C-C | [CH3] + C[CH]c1cccc(S(=O)(=O)NCC=O)c1 | 77.2 |
| C-C | [CH2]NS(=O)(=O)c1cccc(C(C)C)c1 + [CH]=O | 78.8 |
| C-H | CC(C)c1cccc(S(=O)(=O)N[CH]C=O)c1 + [H] | 80.8 |
| C-N | CC(C)c1cccc(S([NH])(=O)=O)c1 + [CH2]C=O | 84.8 |
| C-S | CC(C)c1c[c]ccc1 + O=CCN[S](=O)=O | 86.2 |
| C-H | C[C](C)c1cccc(S(=O)(=O)NCC=O)c1 + [H] | 87.0 |
| C-H | CC(C)c1cccc(S(=O)(=O)NC[C]=O)c1 + [H] | 90.2 |
| C-H | [CH2]C(C)c1cccc(S(=O)(=O)NCC=O)c1 + [H] | 101.4 |
| C-C | C[CH]C + O=CCNS(=O)(=O)c1c[c]ccc1 | 102.1 |
| N-H | CC(C)c1cccc(S(=O)(=O)[N]CC=O)c1 + [H] | 104.9 |
| C-H | CC(C)c1[c]ccc(S(=O)(=O)NCC=O)c1 + [H] | 112.3 |
| C-H | CC(C)c1c[c]cc(S(=O)(=O)NCC=O)c1 + [H] | 112.8 |
| C-H | CC(C)c1[c]c(S(=O)(=O)NCC=O)ccc1 + [H] | 113.2 |
| C-H | CC(C)c1cc[c]c(S(=O)(=O)NCC=O)c1 + [H] | 114.6 |

CN=C(CC1CO1)OC(F)(F)F:

| bond | radicals formed | bond dissociation enthalpy (kcal/mol) |
| --- | --- | --- |
| C-N | [CH3] + [N]=C(CC1CO1)OC(F)(F)F | 80.5 |
| C-O | CN=C([O])CC1CO1 + F[C](F)F | 84.8 |
| C-C | [CH2]C(=NC)OC(F)(F)F + [CH]1CO1 | 87.2 |
| C-H | CN=C([CH]C1CO1)OC(F)(F)F + [H] | 89.6 |
| C-H | [CH2]N=C(CC1CO1)OC(F)(F)F + [H] | 89.9 |
| C-C | CN=[C]OC(F)(F)F + [CH2]C1CO1 | 90.3 |
| C-O | CN=[C]CC1CO1 + [O]C(F)(F)F | 100.1 |
| C-H | CN=C(CC1[CH]O1)OC(F)(F)F + [H] | 104.0 |
| C-F | CN=C(CC1CO1)O[C](F)F + [F] | 126.8 |

CN(C)c1cc(C(F)(F)F)ncn1:

| bond | radicals formed | bond dissociation enthalpy (kcal/mol) |
| --- | --- | --- |
| C-N | [CH3] + C[N]c1cc(C(F)(F)F)ncn1 | 80.9 |
| C-H | [CH2]N(C)c1cc(C(F)(F)F)ncn1 + [H] | 91.6 |
| C-N | C[N]C + FC(F)(F)c1c[c]ncn1 | 101.4 |
| C-C | CN(C)c1c[c]ncn1 + F[C](F)F | 104.1 |
| C-H | CN(C)c1cc(C(F)(F)F)n[c]n1 + [H] | 108.5 |
| C-H | CN(C)c1[c]c(C(F)(F)F)ncn1 + [H] | 113.3 |
| C-F | CN(C)c1cc([C](F)F)ncn1 + [F] | 119.6 |

C=Cc1cc(Br)ccn1:

| bond | radicals formed | bond dissociation enthalpy (kcal/mol) |
| --- | --- | --- |
| C-Br | C=Cc1c[c]ccn1 + [Br] | 81.2 |
| C-H | C=[C]c1cc(Br)ccn1 + [H] | 106.4 |
| C-H | C=Cc1cc(Br)c[c]n1 + [H] | 106.9 |
| C-H | [CH]=Cc1cc(Br)ccn1 + [H] | 111.5 |
| C-C | [CH]=C + Brc1c[c]ncc1 | 112.8 |
| C-H | C=Cc1[c]c(Br)ccn1 + [H] | 114.0 |
| C-H | C=Cc1cc(Br)[c]cn1 + [H] | 115.1 |

OCn1cc(C(=NO)C(F)(F)F)cn1:

| bond | radicals formed | bond dissociation enthalpy (kcal/mol) |
| --- | --- | --- |
| N-O | [N]=C(c1cnn(CO)c1)C(F)(F)F + [OH] | 65.6 |
| O-H | [O]N=C(c1cnn(CO)c1)C(F)(F)F + [H] | 84.1 |
| C-O | [OH] + [CH2]n1cc(C(=NO)C(F)(F)F)cn1 | 91.4 |
| C-H | O[CH]n1cc(C(=NO)C(F)(F)F)cn1 + [H] | 92.0 |
| C-N | [CH2]O + ON=C(C1=C[N]N=C1)C(F)(F)F | 95.7 |
| C-C | OCn1cc([C]=NO)cn1 + F[C](F)F | 100.0 |
| O-H | [O]Cn1cc(C(=NO)C(F)(F)F)cn1 + [H] | 107.8 |
| C-H | OCn1cc(C(=NO)C(F)(F)F)[c]n1 + [H] | 118.1 |
| C-F | OCn1cc(C(=NO)[C](F)F)cn1 + [F] | 119.0 |
| C-H | OCn1[c]c(C(=NO)C(F)(F)F)cn1 + [H] | 120.2 |
| C-C | OCn1c[c]cn1 + ON=[C]C(F)(F)F | 123.3 |